## Reaction enthalpies from bond strengths, calculated (isolated molecules, 298.15 K, bond dissociation enthalpies in kcal/mol, ±0.5 kcal/mol)

NCNCC(N)=O + CCl -> C + NCNC(Cl)C(N)=O: ΔH -5.5 kcal/mol
  broken: H-C in NCNCC(N)=O 86.1, C-Cl in CCl 83.6
  formed: H-C in C 104.7, C-Cl in NCNC(Cl)C(N)=O 70.5

NCNCC=O + N -> NCNCC(N)=O + [H][H]: ΔH -7.3 kcal/mol
  broken: C-H in NCNCC=O 88.7, N-H in N 107.2
  formed: C-N in NCNCC(N)=O 99.1, H-H in [H][H] 104.1